**Conformers of C=Cc1cc(C#N)n[nH]1, calculated (gas phase, atoms numbered as in the SMILES, hydrogens last, from a machine-learned potential, ±0.4 kJ/mol)**

| conformer | shape | relative energy (kJ/mol) |
| --- | --- | --- |
| 1 | C1-C2-C3-C4 180° | 0.00 |
| 2 | C1-C2-C3-C4 0° | 0.49 |